**Conformers, computed (gas phase, atoms numbered as in the SMILES, hydrogens last, machine-learned potential, ±0.1 kcal/mol)**

NCCC(=C=O)C(=O)O:

| conformer | shape | relative energy (kcal/mol) |
| --- | --- | --- |
| 1 | H10-N1-C2-C3 74°; N1-C2-C3-C4 -62°; C2-C3-C4-C5 101°; C3-C4-C7-O8 -1°; C4-C7-O9-H16 179° | 0.00 |
| 2 | H10-N1-C2-C3 -70°; N1-C2-C3-C4 177°; C2-C3-C4-C5 103°; C3-C4-C7-O8 -2°; C4-C7-O9-H16 179° | 0.76 |
| 3 | H10-N1-C2-C3 66°; N1-C2-C3-C4 -56°; C2-C3-C4-C5 -90°; C3-C4-C7-O8 2°; C4-C7-O9-H16 -179° | 0.92 |
| 4 | H10-N1-C2-C3 169°; N1-C2-C3-C4 -178°; C2-C3-C4-C5 -105°; C3-C4-C7-O8 1°; C4-C7-O9-H16 -180° | 1.24 |
| 5 | H10-N1-C2-C3 -169°; N1-C2-C3-C4 -61°; C2-C3-C4-C5 100°; C3-C4-C7-O8 178°; C4-C7-O9-H16 -179° | 1.62 |

16
NCCC(=C=O)C(=O)O conformer 1, 0.00 kcal/mol
N -1.8152 -0.2177 -1.1340
C -0.9786 0.9591 -0.9070
C 0.4897 0.5573 -0.9217
C 0.8264 -0.4202 0.1786
C 0.9509 -1.7192 -0.0642
O 1.0664 -2.8424 -0.2986
C 1.0015 0.0427 1.5472
O 0.9170 1.1956 1.8920
O 1.2743 -0.9633 2.4128
H -1.8370 -0.7929 -0.3019
H -2.7703 0.0583 -1.3149
H -1.1958 1.4828 0.0287
H -1.1515 1.6591 -1.7243
H 1.1169 1.4378 -0.7829
H 0.7251 0.1142 -1.8883
H 1.3801 -0.5513 3.2784

16
NCCC(=C=O)C(=O)O conformer 2, 0.76 kcal/mol
N 1.7195 -1.3737 1.6224
C 0.5288 -0.6524 1.1823
C 0.8671 0.1605 -0.0597
C -0.3359 0.8727 -0.6249
C -0.5265 2.1719 -0.4374
O -0.6623 3.3048 -0.2653
C -1.3296 0.1382 -1.3951
O -1.2561 -1.0375 -1.6538
O -2.3581 0.9176 -1.8054
H 1.9420 -2.1070 0.9614
H 1.5483 -1.8292 2.5081
H -0.3249 -1.2994 0.9583
H 0.2275 0.0268 1.9806
H 1.2453 -0.5061 -0.8367
H 1.6603 0.8681 0.1771
H -2.9455 0.3448 -2.3120

16
NCCC(=C=O)C(=O)O conformer 3, 0.92 kcal/mol
N 0.5404 1.0092 1.7844
C -0.2593 1.6078 0.7278
C -1.0021 0.6289 -0.1860
C -0.0973 -0.3816 -0.8519
C 0.4667 -0.1345 -2.0277
O 0.9326 0.1105 -3.0543
C 0.1690 -1.6722 -0.2309
O -0.3117 -2.0454 0.8106
O 1.0241 -2.4325 -0.9559
H 1.3101 0.4880 1.3854
H -0.0127 0.3369 2.3009
H 0.3974 2.2378 0.1254
H -0.9958 2.2693 1.1862
H -1.5628 1.1851 -0.9389
H -1.7224 0.0545 0.3986
H 1.1237 -3.2619 -0.4738

16
NCCC(=C=O)C(=O)O conformer 4, 1.24 kcal/mol
N 2.3208 0.9476 1.0661
C 1.2368 0.6943 0.1234
C 0.0549 0.0805 0.8626
C -1.0856 -0.2620 -0.0637
C -2.1880 0.4735 -0.1092
O -3.1373 1.1303 -0.1203
C -0.9907 -1.4113 -0.9535
O -0.0408 -2.1517 -1.0091
O -2.0935 -1.5721 -1.7235
H 3.1727 1.1775 0.5746
H 2.1019 1.7395 1.6561
H 1.5900 -0.0188 -0.6201
H 0.8960 1.5885 -0.4120
H 0.3842 -0.8314 1.3592
H -0.2914 0.7673 1.6369
H -1.9300 -2.3517 -2.2674

CC[C@@H]1CO[C@@H](C(=O)O)C1:

| conformer | shape | relative energy (kcal/mol) |
| --- | --- | --- |
| 1 | C1-C2-C3-C4 180°; O5-C6-C7-O8 174°; C6-C7-O9-H20 1°; hydrogen bond O9-H···O5 1.89 Å | 0.00 |
| 2 | C1-C2-C3-C4 -64°; O5-C6-C7-O8 175°; C6-C7-O9-H20 1°; hydrogen bond O9-H···O5 1.89 Å | 0.06 |
| 3 | C1-C2-C3-C4 -73°; O5-C6-C7-O8 180°; C6-C7-O9-H20 -2°; hydrogen bond O9-H···O5 1.91 Å | 1.05 |
| 4 | C1-C2-C3-C4 -178°; O5-C6-C7-O8 -180°; C6-C7-O9-H20 -2°; hydrogen bond O9-H···O5 1.90 Å | 1.15 |
| 5 | C1-C2-C3-C4 59°; O5-C6-C7-O8 176°; C6-C7-O9-H20 -1°; hydrogen bond O9-H···O5 1.91 Å | 1.90 |

CCOc1cc(C=O)cs1:

| conformer | shape | relative energy (kcal/mol) |
| --- | --- | --- |
| 1 | C1-C2-O3-C4 180°; C2-O3-C4-C5 0°; C5-C6-C7-O8 0° | 0.00 |
| 2 | C1-C2-O3-C4 79°; C2-O3-C4-C5 2°; C5-C6-C7-O8 0° | 1.03 |
| 3 | C1-C2-O3-C4 -180°; C2-O3-C4-C5 -180°; C5-C6-C7-O8 0° | 1.53 |
| 4 | C1-C2-O3-C4 179°; C2-O3-C4-C5 1°; C5-C6-C7-O8 180° | 1.70 |

18
CCOc1cc(C=O)cs1 conformer 1, 0.00 kcal/mol
C 1.0287 -0.4587 3.2589
C 0.7161 0.0451 1.8746
O 0.0389 -1.0044 1.1777
C -0.3100 -0.7034 -0.0828
C -0.1307 0.4301 -0.8178
C -0.6797 0.2833 -2.1300
C -0.6504 1.3212 -3.1615
O -0.1516 2.4155 -3.0109
C -1.2494 -0.9412 -2.3465
S -1.1371 -1.9470 -0.9664
H 1.6599 -1.3431 3.2090
H 1.5543 0.3122 3.8198
H 0.1139 -0.7121 3.7896
H 0.0686 0.9242 1.9028
H 1.6250 0.3025 1.3263
H 0.3549 1.3297 -0.4788
H -1.1253 1.0406 -4.1180
H -1.7260 -1.2945 -3.2460

18
CCOc1cc(C=O)cs1 conformer 2, 1.03 kcal/mol
C -2.1379 -0.0503 1.6787
C -0.7415 -0.3532 2.1747
O -0.0943 -1.3494 1.3732
C 0.4194 -0.9161 0.2107
C 0.4765 0.3245 -0.3509
C 1.1573 0.2913 -1.6073
C 1.3815 1.4640 -2.4535
O 1.0041 2.5821 -2.1766
C 1.5880 -0.9580 -1.9597
S 1.1797 -2.1249 -0.7763
H -2.1233 0.3454 0.6657
H -2.6045 0.6889 2.3286
H -2.7443 -0.9533 1.6897
H -0.1160 0.5405 2.2038
H -0.7678 -0.7849 3.1714
H 0.0690 1.2289 0.0690
H 1.9328 1.2669 -3.3894
H 2.1212 -1.2426 -2.8518

18
CCOc1cc(C=O)cs1 conformer 3, 1.53 kcal/mol
C 2.2509 2.3198 -1.4419
C 1.5310 1.0027 -1.3191
O 0.6627 1.0914 -0.1896
C -0.0751 0.0052 0.0931
C -0.9554 -0.0923 1.1276
C -1.5804 -1.3709 1.1621
C -2.5737 -1.7845 2.1577
O -2.9661 -1.0778 3.0596
C -1.1651 -2.2094 0.1622
S -0.0028 -1.4631 -0.8453
H 2.8338 2.5192 -0.5457
H 2.9236 2.2929 -2.2973
H 1.5393 3.1299 -1.5833
H 0.9363 0.7906 -2.2116
H 2.2337 0.1794 -1.1657
H -1.1518 0.7000 1.8307
H -2.9568 -2.8127 2.0349
H -1.4842 -3.2206 -0.0283

18
CCOc1cc(C=O)cs1 conformer 4, 1.70 kcal/mol
C 0.7334 -3.3351 0.4740
C 0.7401 -1.8370 0.3180
O -0.5968 -1.4310 0.0208
C -0.7602 -0.1067 -0.1376
C 0.1325 0.9239 -0.0746
C -0.5081 2.1819 -0.3113
C 0.2025 3.4671 -0.3078
O -0.3221 4.5397 -0.5111
C -1.8506 2.0676 -0.5445
S -2.3656 0.4396 -0.4811
H 0.3981 -3.8116 -0.4444
H 0.0694 -3.6307 1.2829
H 1.7381 -3.6867 0.7017
H 1.0649 -1.3396 1.2352
H 1.3954 -1.5221 -0.4977
H 1.1862 0.8123 0.1270
H 1.2856 3.4021 -0.1019
H -2.5428 2.8666 -0.7479

COCc1ccnc(-c2ccc(OC)cc2)n1:

| conformer | shape | relative energy (kcal/mol) |
| --- | --- | --- |
| 1 | C1-O2-C3-C4 179°; O2-C3-C4-C5 1°; N7-C8-C9-C10 178°; C11-C12-O13-C14 -179° | 0.00 |
| 2 | C1-O2-C3-C4 -179°; O2-C3-C4-C5 -1°; N7-C8-C9-C10 -177°; C11-C12-O13-C14 1° | 0.05 |
| 3 | C1-O2-C3-C4 77°; O2-C3-C4-C5 20°; N7-C8-C9-C10 -1°; C11-C12-O13-C14 -1° | 0.50 |
| 4 | C1-O2-C3-C4 -77°; O2-C3-C4-C5 -20°; N7-C8-C9-C10 178°; C11-C12-O13-C14 0° | 0.53 |

O[C@@H](c1ccc2c(ccc3ccccc32)c1)c1ncn[nH]1:

| conformer | shape | relative energy (kcal/mol) |
| --- | --- | --- |
| 1 | H22-O1-C2-C3 -149°; O1-C2-C3-C4 44°; O1-C2-C17-N18 30°; hydrogen bond O1-H···N18 2.21 Å | 0.00 |
| 2 | H22-O1-C2-C3 -153°; O1-C2-C3-C4 -155°; O1-C2-C17-N18 35°; hydrogen bond O1-H···N18 2.25 Å | 0.13 |
| 3 | H22-O1-C2-C3 44°; O1-C2-C3-C4 59°; O1-C2-C17-N18 174° | 0.61 |

C#Cc1cc(/C=N\O)n[nH]1:

| conformer | shape | relative energy (kcal/mol) |
| --- | --- | --- |
| 1 | C4-C5-C6-N7 0°; C6-N7-O8-H14 -180° | 0.00 |
| 2 | C4-C5-C6-N7 180°; C6-N7-O8-H14 0°; hydrogen bond O8-H···N9 1.82 Å | 2.19 |
| 3 | C4-C5-C6-N7 -180°; C6-N7-O8-H14 -180° | 4.61 |

15
C#Cc1cc(/C=N\O)n[nH]1 conformer 1, 0.00 kcal/mol
C 2.9112 0.3611 -2.4616
C 2.1052 0.1252 -1.5957
C 1.1670 -0.1598 -0.5731
C -0.1109 0.3061 -0.3408
C -0.5228 -0.3547 0.8373
C -1.7550 -0.3087 1.6084
N -2.8195 0.3708 1.4032
O -2.7225 1.1671 0.2556
N 0.4373 -1.1708 1.2963
N 1.4392 -1.0342 0.4325
H 3.6147 0.5756 -3.2274
H -0.6610 1.0129 -0.9289
H -1.7927 -0.9373 2.4874
H -3.5772 1.6026 0.2433
H 2.2871 -1.5558 0.5636

15
C#Cc1cc(/C=N\O)n[nH]1 conformer 2, 2.19 kcal/mol
C -0.8901 -3.8130 -0.0242
C -0.6114 -2.6398 -0.0258
C -0.2766 -1.2634 -0.0371
C -0.6017 -0.2306 0.8177
C 0.0326 0.9054 0.2731
C -0.0004 2.2610 0.8035
N 0.5596 3.3253 0.3474
O 1.3028 3.2144 -0.7981
N 0.7019 0.5877 -0.8428
N 0.5016 -0.7210 -1.0093
H -1.1408 -4.8449 -0.0164
H -1.2068 -0.2936 1.7033
H -0.5704 2.4199 1.7085
H 1.2885 2.2890 -1.1067
H 0.9112 -1.1964 -1.7930

15
C#Cc1cc(/C=N\O)n[nH]1 conformer 3, 4.61 kcal/mol
C -1.2657 1.5713 3.4958
C -0.9060 1.0818 2.4536
C -0.4915 0.4993 1.2309
C 0.4985 0.8401 0.3348
C 0.4140 -0.1296 -0.6900
C 1.2909 -0.1425 -1.8535
N 1.3483 -0.9312 -2.8605
O 0.3981 -1.9425 -2.8094
N -0.5634 -1.0117 -0.4434
N -1.0872 -0.6085 0.7144
H -1.5758 2.0077 4.4127
H 1.1800 1.6679 0.4106
H 2.0320 0.6453 -1.8921
H 0.5801 -2.4266 -3.6182
H -1.8525 -1.1209 1.1144